Bond lengths and angles of CC(=O)COB(OC#N)c1c(O)ncn1C (computed, gas phase, atoms numbered as in the SMILES, hydrogens last)

bond: length (Å)
C1-C2: 1.498
C2=O3: 1.210
C2-C4: 1.519
C4-O5: 1.407
O5-B6: 1.357
B6-O7: 1.417
O7-C8: 1.279
C8#N9: 1.161
B6-C10: 1.516
C10:C11: 1.389
C11-O12: 1.341
C11:N13: 1.349
N13:C14: 1.326
C14:N15: 1.339
N15-C16: 1.448
N15:C10: 1.398

angle: value (degrees)
C1-C2-O3: 123.9
C1-C2-C4: 116.1
O3-C2-C4: 119.9
C2-C4-O5: 111.4
C4-O5-B6: 125.7
O5-B6-O7: 124.4
O5-B6-C10: 121.1
O7-B6-C10: 114.1
B6-O7-C8: 124.5
O7-C8-N9: 178.4
B6-C10-C11: 131.3
B6-C10-N15: 126.0
C11-C10-N15: 102.7
C10-C11-O12: 126.1